## Bond dissociation enthalpy by substituent (calculated, gas phase, 298.15 K, from a machine-learned potential, ±0.03 eV)

substituent,molecule,product,bond dissociation enthalpy (eV)
methyl,COc1ccccc1C,COc1cc[c]cc1C + [H],4.919
benzyl,COc1ccccc1Cc1ccccc1,COc1cc[c]cc1Cc1ccccc1 + [H],4.919
hydroxymethyl,COc1ccccc1CO,COc1cc[c]cc1CO + [H],4.925
acetyl,COc1ccccc1C(C)=O,COc1cc[c]cc1C(C)=O + [H],4.932
cyano,COc1ccccc1C#N,COc1cc[c]cc1C#N + [H],4.958

substituent,molecule,product,bond dissociation enthalpy (eV)
isopropyl,C#CCPC(C)C,C#C[CH]PC(C)C + [H],3.753
4-aminophenyl,C#CCPc1ccc(N)cc1,C#C[CH]Pc1ccc(N)cc1 + [H],3.767
phenoxy,C#CCPOc1ccccc1,C#C[CH]POc1ccccc1 + [H],3.767
H,C#CCP,C#C[CH]P + [H],3.776
vinyl,C#CCPC=C,C#C[CH]PC=C + [H],3.779

substituent,molecule,product,bond dissociation enthalpy (eV)
methylthio,COCNS(=O)(=O)c1cccc(SC)c1,COCNS(=O)(=O)c1[c]c(SC)ccc1 + [H],4.932
ethyl,CCc1cccc(S(=O)(=O)NCOC)c1,CCc1[c]c(S(=O)(=O)NCOC)ccc1 + [H],4.940
formyl,COCNS(=O)(=O)c1cccc(C=O)c1,COCNS(=O)(=O)c1[c]c(C=O)ccc1 + [H],4.993
ethynyl,C#Cc1cccc(S(=O)(=O)NCOC)c1,C#Cc1[c]c(S(=O)(=O)NCOC)ccc1 + [H],5.034
fluoro,COCNS(=O)(=O)c1cccc(F)c1,COCNS(=O)(=O)c1[c]c(F)ccc1 + [H],5.070